**Calculated bonds broken and formed (gas phase, 298.15 K, bond dissociation enthalpies in kJ/mol, from a machine-learned potential, ±2 kJ/mol)**

CC(C)(F)CC(N)=O + F → FF + CC(C)CC(N)=O: ΔH 493 kJ/mol
  broken: F-C in CC(C)(F)CC(N)=O 490, F-H in F 570
  formed: F-F in FF 160, C-H in CC(C)CC(N)=O 407

CC(C)(F)CC1CC1 + C → CC1CC1 + CC(C)(C)F: ΔH 10 kJ/mol
  broken: C-C in CC(C)(F)CC1CC1 417, C-H in C 438
  formed: C-C in CC1CC1 412, C-H in CC(C)(C)F 433

CC(C)(F)CCN + F → CF + CC(F)CCN: ΔH 74 kJ/mol
  broken: C-C in CC(C)(F)CCN 377, F-H in F 570
  formed: C-F in CF 461, C-H in CC(F)CCN 412

CC(C)(F)CCl + OO → CC(C)(O)F + OCCl: ΔH -252 kJ/mol
  broken: C-C in CC(C)(F)CCl 370, O-O in OO 210
  formed: C-O in CC(C)(O)F 436, C-O in OCCl 396